# Bond lengths and angles (calculated, isolated molecules, atoms numbered as in the SMILES, hydrogens last)

## O/N=C/[C@H]1CCN[C@H]1Cl

{"bond": "O1-N2", "length_angstrom": 1.401}
{"bond": "N2=C3", "length_angstrom": 1.274}
{"bond": "C3-C4", "length_angstrom": 1.487}
{"bond": "C4-C5", "length_angstrom": 1.541}
{"bond": "C5-C6", "length_angstrom": 1.540}
{"bond": "C6-N7", "length_angstrom": 1.469}
{"bond": "N7-C8", "length_angstrom": 1.403}
{"bond": "C8-Cl9", "length_angstrom": 1.868}
{"bond": "C8-C4", "length_angstrom": 1.524}
{"bond": "O1-H10", "length_angstrom": 0.959}
{"bond": "C3-H11", "length_angstrom": 1.086}
{"bond": "C4-H12", "length_angstrom": 1.090}
{"bond": "C5-H13", "length_angstrom": 1.088}
{"bond": "C5-H14", "length_angstrom": 1.087}
{"bond": "C6-H15", "length_angstrom": 1.088}
{"bond": "C6-H16", "length_angstrom": 1.091}
{"bond": "N7-H17", "length_angstrom": 1.008}
{"bond": "C8-H18", "length_angstrom": 1.084}

{"angle": "O1-N2-C3", "value_degrees": 110.6}
{"angle": "N2-C3-C4", "value_degrees": 118.4}
{"angle": "C3-C4-C5", "value_degrees": 114.1}
{"angle": "C3-C4-C8", "value_degrees": 116.5}
{"angle": "C5-C4-C8", "value_degrees": 101.9}
{"angle": "C4-C5-C6", "value_degrees": 104.8}
{"angle": "C5-C6-N7", "value_degrees": 103.9}
{"angle": "C6-N7-C8", "value_degrees": 108.6}
{"angle": "N7-C8-Cl9", "value_degrees": 112.6}
{"angle": "N7-C8-C4", "value_degrees": 102.8}
{"angle": "Cl9-C8-C4", "value_degrees": 109.4}

## O/N=C/[C@H]1CCN[C@@H]1Cl

{"bond": "O1-N2", "length_angstrom": 1.402}
{"bond": "N2=C3", "length_angstrom": 1.272}
{"bond": "C3-C4", "length_angstrom": 1.498}
{"bond": "C4-C5", "length_angstrom": 1.536}
{"bond": "C5-C6", "length_angstrom": 1.525}
{"bond": "C6-N7", "length_angstrom": 1.464}
{"bond": "N7-C8", "length_angstrom": 1.417}
{"bond": "C8-Cl9", "length_angstrom": 1.844}
{"bond": "C8-C4", "length_angstrom": 1.526}
{"bond": "O1-H10", "length_angstrom": 0.960}
{"bond": "C3-H11", "length_angstrom": 1.089}
{"bond": "C4-H12", "length_angstrom": 1.088}
{"bond": "C5-H13", "length_angstrom": 1.089}
{"bond": "C5-H14", "length_angstrom": 1.088}
{"bond": "C6-H15", "length_angstrom": 1.088}
{"bond": "C6-H16", "length_angstrom": 1.094}
{"bond": "N7-H17", "length_angstrom": 1.005}
{"bond": "C8-H18", "length_angstrom": 1.083}

{"angle": "O1-N2-C3", "value_degrees": 110.7}
{"angle": "N2-C3-C4", "value_degrees": 121.2}
{"angle": "C3-C4-C5", "value_degrees": 110.2}
{"angle": "C3-C4-C8", "value_degrees": 112.1}
{"angle": "C5-C4-C8", "value_degrees": 101.3}
{"angle": "C4-C5-C6", "value_degrees": 102.0}
{"angle": "C5-C6-N7", "value_degrees": 103.0}
{"angle": "C6-N7-C8", "value_degrees": 111.2}
{"angle": "N7-C8-Cl9", "value_degrees": 111.6}
{"angle": "N7-C8-C4", "value_degrees": 106.2}
{"angle": "Cl9-C8-C4", "value_degrees": 108.0}

## O/N=C\[C@H]1CCN[C@@H]1Cl

{"bond": "O1-N2", "length_angstrom": 1.404}
{"bond": "N2=C3", "length_angstrom": 1.276}
{"bond": "C3-C4", "length_angstrom": 1.501}
{"bond": "C4-C5", "length_angstrom": 1.538}
{"bond": "C5-C6", "length_angstrom": 1.543}
{"bond": "C6-N7", "length_angstrom": 1.466}
{"bond": "N7-C8", "length_angstrom": 1.407}
{"bond": "C8-Cl9", "length_angstrom": 1.861}
{"bond": "C8-C4", "length_angstrom": 1.526}
{"bond": "O1-H10", "length_angstrom": 0.960}
{"bond": "C3-H11", "length_angstrom": 1.083}
{"bond": "C4-H12", "length_angstrom": 1.086}
{"bond": "C5-H13", "length_angstrom": 1.088}
{"bond": "C5-H14", "length_angstrom": 1.086}
{"bond": "C6-H15", "length_angstrom": 1.092}
{"bond": "C6-H16", "length_angstrom": 1.088}
{"bond": "N7-H17", "length_angstrom": 1.008}
{"bond": "C8-H18", "length_angstrom": 1.083}

{"angle": "O1-N2-C3", "value_degrees": 110.9}
{"angle": "N2-C3-C4", "value_degrees": 125.7}
{"angle": "C3-C4-C5", "value_degrees": 112.3}
{"angle": "C3-C4-C8", "value_degrees": 108.9}
{"angle": "C5-C4-C8", "value_degrees": 102.2}
{"angle": "C4-C5-C6", "value_degrees": 105.2}
{"angle": "C5-C6-N7", "value_degrees": 103.7}
{"angle": "C6-N7-C8", "value_degrees": 108.4}
{"angle": "N7-C8-Cl9", "value_degrees": 113.1}
{"angle": "N7-C8-C4", "value_degrees": 102.9}
{"angle": "Cl9-C8-C4", "value_degrees": 108.1}

## COP(=O)(OC)O[C@H](C)CCC(=O)O

{"bond": "C1-O2", "length_angstrom": 1.438}
{"bond": "O2-P3", "length_angstrom": 1.578}
{"bond": "P3=O4", "length_angstrom": 1.461}
{"bond": "P3-O5", "length_angstrom": 1.563}
{"bond": "O5-C6", "length_angstrom": 1.434}
{"bond": "P3-O7", "length_angstrom": 1.564}
{"bond": "O7-C8", "length_angstrom": 1.458}
{"bond": "C8-C9", "length_angstrom": 1.510}
{"bond": "C8-C10", "length_angstrom": 1.520}
{"bond": "C10-C11", "length_angstrom": 1.533}
{"bond": "C11-C12", "length_angstrom": 1.514}
{"bond": "C12=O13", "length_angstrom": 1.203}
{"bond": "C12-O14", "length_angstrom": 1.339}
{"bond": "C1-H15", "length_angstrom": 1.086}
{"bond": "C1-H16", "length_angstrom": 1.084}
{"bond": "C1-H17", "length_angstrom": 1.088}
{"bond": "C6-H18", "length_angstrom": 1.087}
{"bond": "C6-H19", "length_angstrom": 1.088}
{"bond": "C6-H20", "length_angstrom": 1.084}
{"bond": "C8-H21", "length_angstrom": 1.091}
{"bond": "C9-H22", "length_angstrom": 1.089}
{"bond": "C9-H23", "length_angstrom": 1.088}
{"bond": "C9-H24", "length_angstrom": 1.088}
{"bond": "C10-H25", "length_angstrom": 1.091}
{"bond": "C10-H26", "length_angstrom": 1.091}
{"bond": "C11-H27", "length_angstrom": 1.090}
{"bond": "C11-H28", "length_angstrom": 1.086}
{"bond": "O14-H29", "length_angstrom": 0.978}

{"angle": "C1-O2-P3", "value_degrees": 118.6}
{"angle": "O2-P3-O4", "value_degrees": 113.9}
{"angle": "O2-P3-O5", "value_degrees": 107.7}
{"angle": "O2-P3-O7", "value_degrees": 102.0}
{"angle": "O4-P3-O5", "value_degrees": 111.0}
{"angle": "O4-P3-O7", "value_degrees": 118.1}
{"angle": "O5-P3-O7", "value_degrees": 102.9}
{"angle": "P3-O5-C6", "value_degrees": 120.6}
{"angle": "P3-O7-C8", "value_degrees": 123.3}
{"angle": "O7-C8-C9", "value_degrees": 105.7}
{"angle": "O7-C8-C10", "value_degrees": 111.3}
{"angle": "C9-C8-C10", "value_degrees": 113.9}
{"angle": "C8-C10-C11", "value_degrees": 113.8}
{"angle": "C10-C11-C12", "value_degrees": 110.5}

## CP(C)OC(=O)[C@H]1CCCC[C@H]1/N=C(\F)c1csnn1

{"bond": "C1-P2", "length_angstrom": 1.826}
{"bond": "P2-C3", "length_angstrom": 1.825}
{"bond": "P2-O4", "length_angstrom": 1.704}
{"bond": "O4-C5", "length_angstrom": 1.348}
{"bond": "C5=O6", "length_angstrom": 1.204}
{"bond": "C5-C7", "length_angstrom": 1.514}
{"bond": "C7-C8", "length_angstrom": 1.525}
{"bond": "C8-C9", "length_angstrom": 1.524}
{"bond": "C9-C10", "length_angstrom": 1.524}
{"bond": "C10-C11", "length_angstrom": 1.523}
{"bond": "C11-C12", "length_angstrom": 1.529}
{"bond": "C12-N13", "length_angstrom": 1.459}
{"bond": "N13=C14", "length_angstrom": 1.246}
{"bond": "C14-F15", "length_angstrom": 1.362}
{"bond": "C14-C16", "length_angstrom": 1.465}
{"bond": "C16:C17", "length_angstrom": 1.371}
{"bond": "C17:S18", "length_angstrom": 1.681}
{"bond": "S18:N19", "length_angstrom": 1.697}
{"bond": "N19:N20", "length_angstrom": 1.278}
{"bond": "C12-C7", "length_angstrom": 1.536}
{"bond": "N20:C16", "length_angstrom": 1.370}
{"bond": "C1-H21", "length_angstrom": 1.091}
{"bond": "C1-H22", "length_angstrom": 1.091}
{"bond": "C1-H23", "length_angstrom": 1.087}
{"bond": "C3-H24", "length_angstrom": 1.090}
{"bond": "C3-H25", "length_angstrom": 1.088}
{"bond": "C3-H26", "length_angstrom": 1.091}
{"bond": "C7-H27", "length_angstrom": 1.097}
{"bond": "C8-H28", "length_angstrom": 1.089}
{"bond": "C8-H29", "length_angstrom": 1.091}
{"bond": "C9-H30", "length_angstrom": 1.090}
{"bond": "C9-H31", "length_angstrom": 1.095}
{"bond": "C10-H32", "length_angstrom": 1.092}
{"bond": "C10-H33", "length_angstrom": 1.091}
{"bond": "C11-H34", "length_angstrom": 1.091}
{"bond": "C11-H35", "length_angstrom": 1.094}
{"bond": "C12-H36", "length_angstrom": 1.089}
{"bond": "C17-H37", "length_angstrom": 1.076}

{"angle": "C1-P2-C3", "value_degrees": 98.7}
{"angle": "C1-P2-O4", "value_degrees": 99.6}
{"angle": "C3-P2-O4", "value_degrees": 93.6}
{"angle": "P2-O4-C5", "value_degrees": 116.7}
{"angle": "O4-C5-O6", "value_degrees": 122.6}
{"angle": "O4-C5-C7", "value_degrees": 112.4}
{"angle": "O6-C5-C7", "value_degrees": 125.0}
{"angle": "C5-C7-C8", "value_degrees": 110.7}
{"angle": "C5-C7-C12", "value_degrees": 111.5}
{"angle": "C8-C7-C12", "value_degrees": 112.6}
{"angle": "C7-C8-C9", "value_degrees": 111.0}
{"angle": "C8-C9-C10", "value_degrees": 110.8}
{"angle": "C9-C10-C11", "value_degrees": 110.4}
{"angle": "C10-C11-C12", "value_degrees": 112.7}

## CP(C)OC(=O)[C@H]1CCCC[C@@H]1/N=C(\F)c1csnn1

{"bond": "C1-P2", "length_angstrom": 1.823}
{"bond": "P2-C3", "length_angstrom": 1.826}
{"bond": "P2-O4", "length_angstrom": 1.705}
{"bond": "O4-C5", "length_angstrom": 1.345}
{"bond": "C5=O6", "length_angstrom": 1.206}
{"bond": "C5-C7", "length_angstrom": 1.509}
{"bond": "C7-C8", "length_angstrom": 1.532}
{"bond": "C8-C9", "length_angstrom": 1.525}
{"bond": "C9-C10", "length_angstrom": 1.525}
{"bond": "C10-C11", "length_angstrom": 1.525}
{"bond": "C11-C12", "length_angstrom": 1.524}
{"bond": "C12-N13", "length_angstrom": 1.456}
{"bond": "N13=C14", "length_angstrom": 1.253}
{"bond": "C14-F15", "length_angstrom": 1.344}
{"bond": "C14-C16", "length_angstrom": 1.467}
{"bond": "C16:C17", "length_angstrom": 1.372}
{"bond": "C17:S18", "length_angstrom": 1.677}
{"bond": "S18:N19", "length_angstrom": 1.689}
{"bond": "N19:N20", "length_angstrom": 1.284}
{"bond": "C12-C7", "length_angstrom": 1.530}
{"bond": "N20:C16", "length_angstrom": 1.365}
{"bond": "C1-H21", "length_angstrom": 1.089}
{"bond": "C1-H22", "length_angstrom": 1.091}
{"bond": "C1-H23", "length_angstrom": 1.089}
{"bond": "C3-H24", "length_angstrom": 1.091}
{"bond": "C3-H25", "length_angstrom": 1.091}
{"bond": "C3-H26", "length_angstrom": 1.088}
{"bond": "C7-H27", "length_angstrom": 1.092}
{"bond": "C8-H28", "length_angstrom": 1.093}
{"bond": "C8-H29", "length_angstrom": 1.090}
{"bond": "C9-H30", "length_angstrom": 1.094}
{"bond": "C9-H31", "length_angstrom": 1.090}
{"bond": "C10-H32", "length_angstrom": 1.090}
{"bond": "C10-H33", "length_angstrom": 1.094}
{"bond": "C11-H34", "length_angstrom": 1.091}
{"bond": "C11-H35", "length_angstrom": 1.093}
{"bond": "C12-H36", "length_angstrom": 1.092}
{"bond": "C17-H37", "length_angstrom": 1.076}

{"angle": "C1-P2-C3", "value_degrees": 98.8}
{"angle": "C1-P2-O4", "value_degrees": 93.6}
{"angle": "C3-P2-O4", "value_degrees": 99.6}
{"angle": "P2-O4-C5", "value_degrees": 117.6}
{"angle": "O4-C5-O6", "value_degrees": 123.1}
{"angle": "O4-C5-C7", "value_degrees": 112.0}
{"angle": "O6-C5-C7", "value_degrees": 124.9}
{"angle": "C5-C7-C8", "value_degrees": 110.7}
{"angle": "C5-C7-C12", "value_degrees": 111.7}
{"angle": "C8-C7-C12", "value_degrees": 110.1}
{"angle": "C7-C8-C9", "value_degrees": 110.5}
{"angle": "C8-C9-C10", "value_degrees": 111.2}
{"angle": "C9-C10-C11", "value_degrees": 111.2}
{"angle": "C10-C11-C12", "value_degrees": 110.5}